# Dissociation curves, computed (isolated molecules, molecules kept rigid in the shapes that they have in contact, zero with the same shapes far apart, from a machine-learned potential, ±0.004 eV)

## O=NCCCCl and benzene, c1ccccc1, Cl···C

distance (Å),interaction energy (eV)
3.48,-0.103
3.68,-0.187
3.88,-0.207
4.08,-0.196
4.28,-0.172
4.58,-0.133
4.88,-0.099
5.38,-0.059
5.88,-0.036
6.88,-0.015
7.88,-0.007
9.88,-0.002

## ClC/C=C/CBr and hydrogen chloride, Cl, Br···Cl

distance (Å),interaction energy (eV)
3.36,-0.089
3.56,-0.163
3.76,-0.180
3.96,-0.171
4.16,-0.151
4.46,-0.118
4.76,-0.089
5.26,-0.055
5.76,-0.034
6.76,-0.015
7.76,-0.007
9.76,-0.003

## C=CC(=C)F and furan, c1ccoc1, C···C

distance (Å),interaction energy (eV)
3.12,-0.052
3.32,-0.114
3.52,-0.128
3.72,-0.121
3.92,-0.106
4.22,-0.081
4.52,-0.060
5.02,-0.036
5.52,-0.022
6.52,-0.009
7.52,-0.005
9.52,-0.002

## acetaldehyde, CC=O and phenol, Oc1ccccc1, O···H

distance (Å),interaction energy (eV)
1.48,-0.137
1.68,-0.322
1.88,-0.363
2.08,-0.342
2.28,-0.299
2.58,-0.231
2.88,-0.174
3.38,-0.108
3.88,-0.069
4.88,-0.032
5.88,-0.016
7.88,-0.006

## N#CCC1=CC1 and benzonitrile, N#Cc1ccccc1, C···N

distance (Å),interaction energy (eV)
2.89,-0.152
3.09,-0.266
3.29,-0.292
3.49,-0.277
3.69,-0.247
3.99,-0.198
4.29,-0.155
4.79,-0.104
5.29,-0.072
6.29,-0.038
7.29,-0.023
9.29,-0.011

## trimethylamine, CN(C)C and nitrogen, N#N, N···N

distance (Å),interaction energy (eV)
2.93,-0.020
3.13,-0.048
3.33,-0.054
3.53,-0.050
3.73,-0.044
4.03,-0.033
4.33,-0.024
4.83,-0.014
5.33,-0.008
6.33,-0.003
7.33,-0.001
9.33,0.000